**Bond dissociation enthalpies, computed (isolated molecules, 298.15 K, machine-learned potential, ±0.6 kcal/mol)**

C=CC(OC=CB(O)O)c1ccc(Cl)cc1:

| bond | radicals formed | bond dissociation enthalpy (kcal/mol) |
| --- | --- | --- |
| C-C | vinyl radical ([CH]=C) + OB(O)C=CO[CH]c1ccc(Cl)cc1 | 86.9 |
| C-O | C=C[CH]c1ccc(Cl)cc1 + [O]C=CB(O)O | 41.7 |
| C-O | C=CC([O])c1ccc(Cl)cc1 + [CH]=CB(O)O | 103.3 |
| C-B | [CH]=COC(C=C)c1ccc(Cl)cc1 + O[B]O | 121.5 |
| B-O | C=CC(OC=C[B]O)c1ccc(Cl)cc1 + hydroxyl radical ([OH]) | 147.9 |
| C-C | C=C[CH]OC=CB(O)O + Clc1cc[c]cc1 | 88.0 |
| C-Cl | C=CC(OC=CB(O)O)c1cc[c]cc1 + chlorine atom ([Cl]) | 97.0 |
| C-H | [CH]=CC(OC=CB(O)O)c1ccc(Cl)cc1 + hydrogen atom ([H]) | 111.5 |
| C-H | C=[C]C(OC=CB(O)O)c1ccc(Cl)cc1 + hydrogen atom ([H]) | 110.5 |
| C-H | C=C[C](OC=CB(O)O)c1ccc(Cl)cc1 + hydrogen atom ([H]) | 77.6 |
| C-H | C=CC(O[C]=CB(O)O)c1ccc(Cl)cc1 + hydrogen atom ([H]) | 107.8 |
| C-H | C=CC(OC=[C]B(O)O)c1ccc(Cl)cc1 + hydrogen atom ([H]) | 107.4 |
| O-H | C=CC(OC=CB([O])O)c1ccc(Cl)cc1 + hydrogen atom ([H]) | 116.6 |
| C-H | C=CC(OC=CB(O)O)c1[c]cc(Cl)cc1 + hydrogen atom ([H]) | 113.1 |
| C-H | C=CC(OC=CB(O)O)c1c[c]c(Cl)cc1 + hydrogen atom ([H]) | 114.6 |

Clc1ccc2cc(Br)oc2c1:

| bond | radicals formed | bond dissociation enthalpy (kcal/mol) |
| --- | --- | --- |
| C-Cl | chlorine atom ([Cl]) + Brc1cc2cc[c]cc2o1 | 96.7 |
| C-Br | Clc1ccc2c[c]oc2c1 + bromine atom ([Br]) | 86.0 |
| C-H | Clc1[c]cc2cc(Br)oc2c1 + hydrogen atom ([H]) | 115.0 |
| C-H | Clc1c[c]c2cc(Br)oc2c1 + hydrogen atom ([H]) | 113.9 |
| C-H | Clc1ccc2[c]c(Br)oc2c1 + hydrogen atom ([H]) | 121.4 |
| C-H | Clc1[c]c2oc(Br)cc2cc1 + hydrogen atom ([H]) | 117.1 |

O=C(CC(CCO)C(=O)c1cnoc1)Nc1nnco1:

| bond | radicals formed | bond dissociation enthalpy (kcal/mol) |
| --- | --- | --- |
| C-C | O=[C]Nc1nnco1 + [CH2]C(CCO)C(=O)c1cnoc1 | 91.2 |
| C-C | [CH2]C(=O)Nc1nnco1 + O=C([CH]CCO)c1cnoc1 | 77.0 |
| C-C | O=C(C[CH]C(=O)c1cnoc1)Nc1nnco1 + [CH2]CO | 82.4 |
| C-C | [CH2]C(CC(=O)Nc1nnco1)C(=O)c1cnoc1 + [CH2]O | 86.9 |
| C-O | [CH2]CC(CC(=O)Nc1nnco1)C(=O)c1cnoc1 + hydroxyl radical ([OH]) | 94.8 |
| C-C | O=C(C[CH]CCO)Nc1nnco1 + O=[C]c1cnoc1 | 83.5 |
| C-C | O=[C]C(CCO)CC(=O)Nc1nnco1 + [c]1cnoc1 | 108.2 |
| C-N | O=[C]CC(CCO)C(=O)c1cnoc1 + [NH]c1nnco1 | 82.8 |
| C-N | [NH]C(=O)CC(CCO)C(=O)c1cnoc1 + [c]1nnco1 | 119.6 |
| C-H | O=C([CH]C(CCO)C(=O)c1cnoc1)Nc1nnco1 + hydrogen atom ([H]) | 94.9 |
| C-H | O=C(C[C](CCO)C(=O)c1cnoc1)Nc1nnco1 + hydrogen atom ([H]) | 90.6 |
| C-H | O=C(CC([CH]CO)C(=O)c1cnoc1)Nc1nnco1 + hydrogen atom ([H]) | 98.6 |
| C-H | O=C(CC(C[CH]O)C(=O)c1cnoc1)Nc1nnco1 + hydrogen atom ([H]) | 95.6 |
| O-H | [O]CCC(CC(=O)Nc1nnco1)C(=O)c1cnoc1 + hydrogen atom ([H]) | 104.7 |
| C-H | O=C(CC(CCO)C(=O)c1[c]noc1)Nc1nnco1 + hydrogen atom ([H]) | 118.3 |
| C-H | O=C(CC(CCO)C(=O)c1[c]onc1)Nc1nnco1 + hydrogen atom ([H]) | 118.5 |
| N-H | O=C(CC(CCO)C(=O)c1cnoc1)[N]c1nnco1 + hydrogen atom ([H]) | 98.5 |
| C-H | O=C(CC(CCO)C(=O)c1cnoc1)Nc1nn[c]o1 + hydrogen atom ([H]) | 121.4 |

CC(=O)C(NC(=O)c1ccccc1)C(C)(C)C:

| bond | radicals formed | bond dissociation enthalpy (kcal/mol) |
| --- | --- | --- |
| C-C | methyl radical ([CH3]) + CC(C)(C)C([C]=O)NC(=O)c1ccccc1 | 84.4 |
| C-C | acetyl radical (C[C]=O) + CC(C)(C)[CH]NC(=O)c1ccccc1 | 76.8 |
| C-N | CC(=O)[CH]C(C)(C)C + [NH]C(=O)c1ccccc1 | 88.0 |
| C-N | CC(=O)C([NH])C(C)(C)C + O=[C]c1ccccc1 | 97.7 |
| C-C | CC(=O)C(N[C]=O)C(C)(C)C + phenyl radical ([c]1ccccc1) | 101.8 |
| C-C | CC(=O)[CH]NC(=O)c1ccccc1 + tert-butyl radical (C[C](C)C) | 66.7 |
| C-C | C[C](C)C(NC(=O)c1ccccc1)C(C)=O + methyl radical ([CH3]) | 84.2 |
| C-H | [CH2]C(=O)C(NC(=O)c1ccccc1)C(C)(C)C + hydrogen atom ([H]) | 95.1 |
| C-H | CC(=O)[C](NC(=O)c1ccccc1)C(C)(C)C + hydrogen atom ([H]) | 89.5 |
| N-H | CC(=O)C([N]C(=O)c1ccccc1)C(C)(C)C + hydrogen atom ([H]) | 106.1 |
| C-H | CC(=O)C(NC(=O)c1[c]cccc1)C(C)(C)C + hydrogen atom ([H]) | 111.0 |
| C-H | CC(=O)C(NC(=O)c1c[c]ccc1)C(C)(C)C + hydrogen atom ([H]) | 112.9 |
| C-H | CC(=O)C(NC(=O)c1cc[c]cc1)C(C)(C)C + hydrogen atom ([H]) | 112.8 |
| C-H | [CH2]C(C)(C)C(NC(=O)c1ccccc1)C(C)=O + hydrogen atom ([H]) | 101.4 |